Computed positions (bohr), a relaxed molecule. Atoms in the order of the SMILES, hydrogens last

CS(=O)(=O)/C=C/C=C\C=C\CF

Bonds of each atom but hydrogen, with their lengths:
C1: S2 3.338, H13 2.054, H14 2.053, H15 2.054
S2: C1 3.338, O3 2.708, O4 2.710, C5 3.308
O3: S2 2.708
O4: S2 2.710
C5: S2 3.308, C6 2.531, H16 2.045
C6: C5 2.531, C7 2.736, H17 2.046
C7: C6 2.736, C8 2.552, H18 2.047
C8: C7 2.552, C9 2.738, H19 2.049
C9: C8 2.738, C10 2.530, H20 2.042
C10: C9 2.530, C11 2.813, H21 2.051
C11: C10 2.813, F12 2.609, H22 2.060, H23 2.064
F12: C11 2.609

Double bonds: S2=O3, S2=O4, C5=C6, C7=C8, C9=C10

C5=C6 E: S2 and C7 on opposite sides
C7=C8 Z: C6 and C9 on the same side
C9=C10 E: C8 and C11 on opposite sides

Positions:
C1 -1.311 2.188 -7.644
S2 -2.384 3.405 -4.727
O3 -4.719 4.697 -5.190
O4 -0.308 4.693 -3.555
C5 -3.068 0.694 -2.959
C6 -1.663 0.100 -0.939
C7 -2.202 -2.047 0.669
C8 -0.831 -2.724 2.712
C9 1.396 -1.449 3.666
C10 2.649 -2.291 5.696
C11 4.947 -1.072 6.767
F12 5.611 1.056 5.411
H13 -0.932 3.821 -8.831
H14 -2.789 1.030 -8.475
H15 0.405 1.105 -7.326
H16 -4.725 -0.349 -3.549
H17 -0.073 1.312 -0.506
H18 -3.832 -3.180 0.171
H19 -1.433 -4.382 3.754
H20 2.074 0.230 2.723
H21 2.008 -3.972 6.681
H22 6.548 -2.368 6.727
H23 4.627 -0.497 8.723